# Enthalpies of isomers, calculated (isolated molecules, 298.15 K)

## C8H13N3O4 (±0.2 kcal/mol)

isomer: enthalpy above the lowest of these (kcal/mol)
COC(=O)[C@@]1([N+](=O)[O-])CN[C@@H]2NCC[C@H]21: 14.1
COC(=O)[C@@]1([N+](=O)[O-])CN[C@H]2NCC[C@@H]21: 13.5
COC(=O)[C@@]1([N+](=O)[O-])CN[C@@H]2NCC[C@@H]21: 0.6
COC(=O)[C@@]1([N+](=O)[O-])CN[C@H]2NCC[C@H]21: 0.0

## C6H12FN (±0.18 kcal/mol)

N[C@H]1CC[C@@H](F)CC1: 0.1
N[C@H]1CC[C@H](F)CC1: 0.0

## C9H19BClFN8O2 (±0.3 kcal/mol)

C[C@@H](CCl)N(N)c1nc(NN)nnc1B(O)O[C@H](F)N(C)C: 3.8
C[C@@H](CCl)N(N)c1nc(NN)nnc1B(O)O[C@@H](F)N(C)C: 0.0

## C6H13ClO2 (±0.4 kcal/mol)

COCCC[C@@H](Cl)OC: 30.0
CCCOCOCCCl: 26.7
CCC(CCl)(OC)OC: 24.7
COCC[C@@H](Cl)CCO: 23.3
CC(C)C(O)(O)CCCl: 0.0

## C12H12N2O2 (±0.3 kcal/mol)

N#Cc1ccc([C@@H]2CC[C@@H]([N+](=O)[O-])C2)cc1: 0.7
N#Cc1ccc([C@@H]2CC[C@H]([N+](=O)[O-])C2)cc1: 0.0

## C10H16N4O5 (±0.3 kcal/mol)

COC(=O)[C@@H](COC(=O)c1nnn[nH]1)[C@H](O)C(C)C: 1.1
COC(=O)[C@@H](COC(=O)c1nnn[nH]1)[C@@H](O)C(C)C: 0.0

## C14H23N5OS (±0.3 kcal/mol)

C=CCOCC[C@@]1(S)c2cnnnc2[C@@H](N(C)C)[C@H]1NC: 4.9
C=CCOCC[C@@]1(S)c2cnnnc2[C@H](N(C)C)[C@@H]1NC: 1.3
C=CCOCC[C@@]1(S)c2cnnnc2[C@H](N(C)C)[C@H]1NC: 1.1
C=CCOCC[C@@]1(S)c2cnnnc2[C@@H](N(C)C)[C@@H]1NC: 0.0

## C12H17NO (±0.2 kcal/mol)

CC(C)C/C(Cc1ccccc1)=N/O: 0.1
CC(C)C/C(Cc1ccccc1)=N\O: 0.0